Conformers of CC(=O)Oc1cocc1C(=O)O (computed, gas phase, atoms numbered as in the SMILES, hydrogens last, from a machine-learned potential, ±0.4 kJ/mol)

conformer,shape,energy above the lowest (kJ/mol)
1,C1-C2-O4-C5 -167°; C2-O4-C5-C6 -118°; C8-C9-C10-O11 -176°; C9-C10-O12-H18 180°,0.0
2,C1-C2-O4-C5 -180°; C2-O4-C5-C6 -1°; C8-C9-C10-O11 179°; C9-C10-O12-H18 180°,1.1
3,C1-C2-O4-C5 -179°; C2-O4-C5-C6 0°; C8-C9-C10-O11 0°; C9-C10-O12-H18 -180°,2.7
4,C1-C2-O4-C5 -173°; C2-O4-C5-C6 -113°; C8-C9-C10-O11 4°; C9-C10-O12-H18 -179°,4.4
5,C1-C2-O4-C5 180°; C2-O4-C5-C6 1°; C8-C9-C10-O11 1°; C9-C10-O12-H18 0°,9.0